Geometry, calculated (isolated molecules, Å, at the energy minimum)

C=C(/C=C\Oc1ccccc1)C(=O)O, C11H10O3

24
C=C(/C=C\Oc1ccccc1)C(=O)O C11H10O3
C -0.48 2.09 -1.86
C -1.22 2.37 -0.77
C -1.51 1.49 0.35
C -1.02 0.26 0.58
O -0.19 -0.38 -0.30
C 0.56 -1.42 0.20
C 1.07 -1.42 1.50
C 1.85 -2.49 1.92
C 2.13 -3.54 1.05
C 1.63 -3.52 -0.25
C 0.85 -2.46 -0.68
C -1.84 3.72 -0.65
O -2.53 4.07 0.28
O -1.57 4.55 -1.68
H -0.33 2.83 -2.62
H -0.02 1.12 -1.98
H -2.19 1.87 1.09
H -1.30 -0.31 1.45
H 0.87 -0.59 2.16
H 2.24 -2.50 2.92
H 2.74 -4.37 1.38
H 1.85 -4.33 -0.93
H 0.44 -2.42 -1.68
H -2.02 5.37 -1.48

Rotational constants (GHz): 2.465, 0.258, 0.243

C=C(/C=C\Oc1ccccc1)C(F)F, C11H10F2O

24
C=C(/C=C\Oc1ccccc1)C(F)F C11H10F2O
C -1.64 -1.30 -2.02
C -0.79 -2.23 -1.56
C 0.40 -2.02 -0.74
C 0.82 -0.88 -0.19
O 0.19 0.31 -0.39
C 0.40 1.31 0.54
C 0.38 2.61 0.07
C 0.55 3.66 0.96
C 0.75 3.41 2.31
C 0.77 2.10 2.77
C 0.59 1.04 1.89
C -1.07 -3.66 -1.90
F -0.03 -4.20 -2.60
F -1.19 -4.41 -0.77
H -1.50 -0.25 -1.83
H -2.49 -1.60 -2.62
H 1.02 -2.88 -0.55
H 1.72 -0.83 0.41
H 0.23 2.79 -0.99
H 0.53 4.68 0.60
H 0.88 4.23 3.01
H 0.92 1.89 3.82
H 0.58 0.02 2.25
H -1.98 -3.79 -2.49

Rotational constants (GHz): 2.235, 0.254, 0.242